## Bonds broken and formed, calculated (isolated molecules, 298.15 K, bond dissociation enthalpies in kcal/mol, machine-learned potential, ±0.6 kcal/mol)

CSc1cccc(C(=O)NCN)c1 + S → NCS + CSc1cccc(C(N)=O)c1; broken C-N in CSc1cccc(C(=O)NCN)c1 91.0, S-H in S 90.9; formed C-S in NCS 69.1, N-H in CSc1cccc(C(N)=O)c1 110.5; ΔH 181.9 - 179.6 = 2.3 kcal/mol

COc1ccc(C=CC2CC2Cl)cc1 + Cl → ClC1CC1Cl + C=Cc1ccc(OC)cc1; broken C-C in COc1ccc(C=CC2CC2Cl)cc1 110.2, Cl-H in Cl 103.0; formed C-Cl in ClC1CC1Cl 90.1, C-H in C=Cc1ccc(OC)cc1 110.9; ΔH 213.2 - 201.0 = 12.2 kcal/mol